Heats of reaction (computed, gas phase, 298.15 K, ±3 kJ/mol):

reaction                                                                                          reaction enthalpy (kJ/mol)  ΔG (kJ/mol)
CS(=O)c1cccc(C2CCC2)c1 + ClCl -> CS(=O)c1cc(C2CCC2)ccc1Cl + Cl                                    -121.8                      -118.4
CS(=O)c1cccc(C2CCC2)c1 + ClCl -> CS(=O)c1cccc(C2CCC2Cl)c1 + Cl                                    -136.1                      -132.8
CSc1cccc(C(=O)O)c1 + ClCl -> O=C(O)c1cccc(SCCl)c1 + Cl                                            -107.7                      -105.0
CSc1cccc(C(=O)O)c1 -> CSc1ccccc1 + O=C=O                                                          -11.5                       -57.9
CSc1cccc(C(C)=O)c1 + C#N -> CSc1cccc(C(C)(O)C#N)c1                                                -32.2                       16.1
CSc1cccc(C(C)=O)c1 + ClCl -> CSc1cc(C(C)=O)ccc1Cl + Cl                                            -113.5                      -111.8
CSc1cccc(CN)c1 + OO -> CS(=O)c1cccc(CN)c1 + O                                                     -213.9                      -207.7
CSc1cccc(CN)c1 + O[N+](=O)[O-] -> CSc1cc(CN)ccc1[N+](=O)[O-] + O                                  -107.7                      -102.1
CSc1cccc(F)c1 + ClCl -> CSc1cc(F)ccc1Cl + Cl                                                      -110.9                      -109.2
CSc1cccc(F)c1 + ClCl -> CSc1cccc(F)c1Cl + Cl                                                      -103.7                      -101.8
CSc1cccc(N)c1 + O[N+](=O)[O-] -> CSc1ccc([N+](=O)[O-])c(N)c1 + O                                  -143.2                      -135.1
CSc1cccc(N)c1 + O[N+](=O)[O-] -> CSc1cc(N)ccc1[N+](=O)[O-] + O                                    -114.5                      -107.1
CSc1cccc(S(C)(=O)=O)c1 + ClCl -> CSc1cccc(S(=O)(=O)CCl)c1 + Cl                                    -97.6                       -94.5
CSc1cccc(S(C)(=O)=O)c1 + ClCl -> CSc1cc(Cl)cc(S(C)(=O)=O)c1 + Cl                                  -118.3                      -116.1
CSc1cccc(SC)c1 + O[N+](=O)[O-] -> CSc1ccc([N+](=O)[O-])c(SC)c1 + O                                -106.0                      -100.1
CSc1cccc(SC)c1 + ClCl -> CSc1cccc(SC)c1Cl + Cl                                                    -106.8                      -103.6
C[Si](C)(C)c1cccc(C(=O)O)c1 + O[N+](=O)[O-] -> C[Si](C)(C)c1ccc([N+](=O)[O-])c(C(=O)O)c1 + O      -96.3                       -89.9
C[Si](C)(C)c1cccc(C(=O)O)c1 + CO -> COC(=O)c1cccc([Si](C)(C)C)c1 + O                              -20.5                       -15.2
Cc1ccc(-c2cccc(C=O)c2)cc1 + ClCl -> Cc1ccc(-c2cc(C=O)ccc2Cl)cc1 + Cl                              -115.1                      -112.6
Cc1ccc(-c2cccc(C=O)c2)cc1 + [H][H] -> Cc1ccc(-c2cccc(CO)c2)cc1                                    -57.4                       -22.8
Cc1ccc(-c2cccc(CCl)c2)cc1 + C -> CCl + Cc1ccc(-c2cccc(C)c2)cc1                                    13.6                        5.2
Cc1ccc(-c2cccc(CCl)c2)cc1 + O[N+](=O)[O-] -> Cc1ccc(-c2cc(CCl)ccc2[N+](=O)[O-])cc1 + O            -107.0                      -101.3
Cc1cccc(-c2ccc(C(F)(F)F)cc2)c1 + C -> Cc1ccc(-c2cccc(C)c2)cc1 + FC(F)F                            23.6                        12.5
Cc1cccc(-c2ccc(C(F)(F)F)cc2)c1 + O[N+](=O)[O-] -> Cc1cc(-c2ccc(C(F)(F)F)cc2)ccc1[N+](=O)[O-] + O  -118.2                      -108.1